Conformers, computed (isolated molecules, atoms numbered as in the SMILES, hydrogens last, machine-learned potential, ±0.4 kJ/mol):

C(=C\c1ccco1)/c1cccc(C2CCC2)c1

conformer: shape | relative energy (kJ/mol)
1: C1-C2-C3-C4 180°; C2-C1-C8-C9 -5°; C11-C12-C13-C14 -132° | 0.00
2: C1-C2-C3-C4 -178°; C2-C1-C8-C9 -173°; C11-C12-C13-C14 -123° | 0.21
3: C1-C2-C3-C4 -179°; C2-C1-C8-C9 -176°; C11-C12-C13-C14 47° | 0.31
4: C1-C2-C3-C4 180°; C2-C1-C8-C9 -5°; C11-C12-C13-C14 -144° | 0.48
5: C1-C2-C3-C4 -179°; C2-C1-C8-C9 0°; C11-C12-C13-C14 -28° | 0.59

C(=C/c1ccco1)/c1cccc([C@H]2CO2)c1

1: C1-C2-C3-C4 16°; C2-C1-C8-C9 -137°; C11-C12-C13-C14 -47° | 0.00
2: C1-C2-C3-C4 -16°; C2-C1-C8-C9 133°; C11-C12-C13-C14 -50° | 0.43
3: C1-C2-C3-C4 12°; C2-C1-C8-C9 52°; C11-C12-C13-C14 -49° | 0.96
4: C1-C2-C3-C4 7°; C2-C1-C8-C9 63°; C11-C12-C13-C14 -49° | 1.38
5: C1-C2-C3-C4 172°; C2-C1-C8-C9 141°; C11-C12-C13-C14 -49° | 1.86

C(=C\c1ccco1)/c1cccc([C@H]2CO2)c1

1: C1-C2-C3-C4 179°; C2-C1-C8-C9 177°; C11-C12-C13-C14 128° | 0.00
2: C1-C2-C3-C4 -179°; C2-C1-C8-C9 1°; C11-C12-C13-C14 130° | 0.82
3: C1-C2-C3-C4 -180°; C2-C1-C8-C9 175°; C11-C12-C13-C14 -48° | 0.82
4: C1-C2-C3-C4 180°; C2-C1-C8-C9 1°; C11-C12-C13-C14 -51° | 0.90

C=C(C)/C=C/c1cccc(Br)c1

1: C1-C2-C4-C5 180°; C4-C5-C6-C7 174° | 0.00
2: C1-C2-C4-C5 34°; C4-C5-C6-C7 -167° | 13.05
3: C1-C2-C4-C5 36°; C4-C5-C6-C7 13° | 13.36

C=C(C)/C=C\c1cccc(C#CC)c1

1: C1-C2-C4-C5 -177°; C4-C5-C6-C7 -115° | 0.00
2: C1-C2-C4-C5 -178°; C4-C5-C6-C7 -99° | 0.61
3: C1-C2-C4-C5 178°; C4-C5-C6-C7 -83° | 0.68
4: C1-C2-C4-C5 -179°; C4-C5-C6-C7 92° | 0.71
5: C1-C2-C4-C5 47°; C4-C5-C6-C7 -141° | 2.18

C=C(C)/C=C/c1cccc(C(C)=O)c1

1: C1-C2-C4-C5 -180°; C4-C5-C6-C7 2°; C9-C10-C11-C12 0° | 0.00
2: C1-C2-C4-C5 179°; C4-C5-C6-C7 177°; C9-C10-C11-C12 -2° | 0.11
3: C1-C2-C4-C5 -179°; C4-C5-C6-C7 -170°; C9-C10-C11-C12 -178° | 0.49
4: C1-C2-C4-C5 -179°; C4-C5-C6-C7 8°; C9-C10-C11-C12 180° | 0.71